Bonds broken and formed (calculated, isolated molecules, 298.15 K, bond dissociation enthalpies in kcal/mol, from a machine-learned potential, ±0.5 kcal/mol)

C#CCC(O)CO + N → C#CCC(N)O + CO
Broken: C-C in C#CCC(O)CO 85.9, N-H in N 107.2
Formed: C-N in C#CCC(N)O 89.9, C-H in CO 96.0
ΔH = 193.1 - 185.9 = 7.2 kcal/mol

C=C(C)C(C)CO + [H][H] → CCCO + C=CC
Broken: C-C in C=C(C)C(C)CO 97.9, H-H in [H][H] 104.1
Formed: C-H in CCCO 99.0, C-H in C=CC 107.6
ΔH = 202.0 - 206.6 = -4.6 kcal/mol

C=CC(CC)CO + C → C=CC(CO)C(C)C + [H][H]
Broken: C-H in C=CC(CC)CO 99.2, C-H in C 104.7
Formed: C-C in C=CC(CO)C(C)C 87.2, H-H in [H][H] 104.1
ΔH = 203.9 - 191.3 = 12.6 kcal/mol

C=CCCC(C=C)CO + ClCl → Cl + C=CCC(Cl)C(C=C)CO
Broken: H-C in C=CCCC(C=C)CO 99.8, Cl-Cl in ClCl 57.8
Formed: H-Cl in Cl 103.0, C-Cl in C=CCC(Cl)C(C=C)CO 84.9
ΔH = 157.6 - 187.9 = -30.3 kcal/mol

CC(=O)CC(C)CO + ClCl → CC(=O)C(Cl)C(C)CO + Cl
Broken: C-H in CC(=O)CC(C)CO 92.0, Cl-Cl in ClCl 57.8
Formed: C-Cl in CC(=O)C(Cl)C(C)CO 74.8, H-Cl in Cl 103.0
ΔH = 149.8 - 177.8 = -28.0 kcal/mol